**Calculated isomers of C8H10ClNO2 (gas phase, 298.15 K, machine-learned potential, ±0.9 kJ/mol)**

isomer,enthalpy above the lowest of these (kJ/mol)
C=CC[C@H]1C(=O)NC(=O)[C@H]1CCl,9
C=CC[C@H]1C(=O)NC(=O)[C@@H]1CCl,0